# Conformers of C[Si](C)(C)/C(=C\C[C@](O)(Cl)[C@@H](O)c1cccnc1)c1nnco1, calculated (isolated molecules, atoms numbered as in the SMILES, hydrogens last, ±0.1 kcal/mol)

conformer	shape	energy above the lowest (kcal/mol)
1	C1-Si2-C5-C6 -8°; C5-C6-C7-C8 140°; C6-C7-C8-O9 179°; C7-C8-O9-H36 170°; C7-C8-C11-O12 -173°; hydrogen bond O9-H···O12 2.18 Å	0.00
2	C1-Si2-C5-C6 7°; C5-C6-C7-C8 -146°; C6-C7-C8-O9 -48°; C7-C8-O9-H36 173°; C7-C8-C11-O12 -169°; hydrogen bond O9-H···O12 2.07 Å	2.56
3	C1-Si2-C5-C6 -130°; C5-C6-C7-C8 -117°; C6-C7-C8-O9 -61°; C7-C8-O9-H36 175°; C7-C8-C11-O12 60°	2.72
4	C1-Si2-C5-C6 -80°; C5-C6-C7-C8 144°; C6-C7-C8-O9 178°; C7-C8-O9-H36 -54°; C7-C8-C11-O12 -64°	3.71
5	C1-Si2-C5-C6 -95°; C5-C6-C7-C8 150°; C6-C7-C8-O9 -175°; C7-C8-O9-H36 170°; C7-C8-C11-O12 -167°; hydrogen bond O9-H···O12 2.06 Å	4.03